Relaxed molecules, computed positions (Å). Atoms in the order of the SMILES, hydrogens last

atom x y z
C1 0.937 -2.415 -0.615
C2 -0.162 -1.386 -0.556
O3 -1.293 -1.608 -0.952
N4 0.180 -0.184 -0.029
C5 -0.794 0.863 0.086
C6 -0.149 2.066 0.712
O7 1.000 2.129 1.065
O8 -1.019 3.079 0.839
H9 1.066 -2.723 -1.650
H10 1.884 -2.051 -0.225
H11 0.623 -3.287 -0.046
H12 1.107 0.007 0.309
H13 -1.202 1.144 -0.887
H14 -1.644 0.557 0.697
H15 -0.538 3.809 1.250

Bonds of each atom but hydrogen, with their lengths:
C1: C2 1.507, H9 1.088, H10 1.087, H11 1.088
C2: C1 1.507, O3 1.219, N4 1.356
O3: C2 1.219
N4: C2 1.356, C5 1.435, H12 1.005
C5: N4 1.435, C6 1.502, H13 1.092, H14 1.091
C6: C5 1.502, O7 1.204, O8 1.341
O7: C6 1.204
O8: C6 1.341, H15 0.966

Double bonds: C2=O3, C6=O7

SMILES: CC(=O)NCC(=O)O

atom x y z
C1 1.008 2.196 -2.861
C2 0.803 1.494 -1.738
C3 -0.263 0.531 -1.621
C4 -0.518 -0.205 -0.511
C5 0.259 -0.101 0.678
C6 0.909 -0.021 1.694
C7 1.680 0.063 2.927
C8 -1.667 -1.149 -0.583
O9 -2.364 -1.285 -1.557
C10 -1.982 -2.000 0.670
F11 -2.264 -1.217 1.713
F12 -0.941 -2.769 0.993
F13 -3.023 -2.786 0.453
H14 1.810 2.915 -2.936
H15 0.373 2.062 -3.726
H16 1.444 1.634 -0.876
H17 -0.914 0.378 -2.474
H18 1.262 -0.599 3.681
H19 1.668 1.079 3.319
H20 2.715 -0.224 2.754

Bonds of each atom but hydrogen, with their lengths:
C1: C2 1.340, H14 1.080, H15 1.081
C2: C1 1.340, C3 1.441, H16 1.083
C3: C2 1.441, C4 1.356, H17 1.084
C4: C3 1.356, C5 1.424, C8 1.489
C5: C4 1.424, C6 1.209
C6: C5 1.209, C7 1.457
C7: C6 1.457, H18 1.087, H19 1.089, H20 1.088
C8: C4 1.489, O9 1.205, C10 1.547
O9: C8 1.205
C10: C8 1.547, F11 1.334, F12 1.334, F13 1.322
F11: C10 1.334
F12: C10 1.334
F13: C10 1.322

Double bonds: C1=C2, C3=C4, C8=O9
Triple bond: C5#C6

C3=C4 E: C2 and C8 on opposite sides

SMILES: C=C/C=C(\C#CC)C(=O)C(F)(F)F

atom x y z
C1 0.106 -1.885 0.879
C2 -0.139 -0.748 1.538
C3 0.769 0.412 1.455
C4 1.317 0.964 0.363
C5 1.069 0.610 -1.046
C6 -0.209 0.364 -1.550
C7 -0.361 0.074 -2.897
N8 0.651 0.009 -3.769
C9 1.869 0.255 -3.284
C10 2.125 0.566 -1.954
C11 -1.319 -0.591 2.459
C12 -2.306 0.466 1.967
H13 -0.557 -2.735 0.976
H14 0.968 -1.990 0.237
H15 1.029 0.858 2.412
H16 2.030 1.767 0.514
H17 -1.071 0.406 -0.902
H18 -1.347 -0.114 -3.302
H19 2.684 0.207 -3.996
H20 3.139 0.762 -1.630
H21 -0.957 -0.308 3.451
H22 -1.822 -1.552 2.564
H23 -2.728 0.179 1.003
H24 -1.817 1.432 1.843
H25 -3.127 0.589 2.671

Bonds of each atom but hydrogen, with their lengths:
C1: C2 1.337, H13 1.082, H14 1.080
C2: C1 1.337, C3 1.475, C11 1.505
C3: C2 1.475, C4 1.341, H15 1.087
C4: C3 1.341, C5 1.474, H16 1.084
C5: C4 1.474, C6 1.396, C10 1.393
C6: C5 1.396, C7 1.386, H17 1.079
C7: C6 1.386, N8 1.337, H18 1.082
N8: C7 1.337, C9 1.334
C9: N8 1.334, C10 1.390, H19 1.083
C10: C5 1.393, C9 1.390, H20 1.082
C11: C2 1.505, C12 1.528, H21 1.093, H22 1.090
C12: C11 1.528, H23 1.091, H24 1.090, H25 1.088

Double bonds: C1=C2, C3=C4
Aromatic bonds: C5:C6, C5:C10, C6:C7, C7:N8, N8:C9, C9:C10

C3=C4 Z: C2 and C5 on the same side

SMILES: C=C(/C=C\c1ccncc1)CC

atom x y z
O1 0.491 -0.108 -3.116
C2 -0.288 -0.123 -2.259
C3 -1.151 -0.132 -1.261
C4 -0.789 0.355 0.122
C5 0.669 0.758 0.242
C6 1.645 -0.449 0.231
C7 1.666 -0.405 1.777
C8 1.088 1.027 1.707
C9 -2.512 -0.651 -1.537
F10 -3.458 0.260 -1.266
F11 -2.660 -1.016 -2.816
F12 -2.803 -1.720 -0.780
H13 -1.011 -0.441 0.838
H14 -1.428 1.204 0.377
H15 0.891 1.557 -0.468
H16 2.609 -0.183 -0.196
H17 1.290 -1.365 -0.240
H18 0.963 -1.110 2.215
H19 2.630 -0.528 2.262
H20 1.869 1.782 1.768
H21 0.290 1.286 2.402

Bonds of each atom but hydrogen, with their lengths:
O1: C2 1.158
C2: O1 1.158, C3 1.319
C3: C2 1.319, C4 1.510, C9 1.483
C4: C3 1.510, C5 1.517, H13 1.093, H14 1.093
C5: C4 1.517, C6 1.552, C8 1.547, H15 1.092
C6: C5 1.552, C7 1.547, H16 1.087, H17 1.089
C7: C6 1.547, C8 1.546, H18 1.088, H19 1.086
C8: C5 1.547, C7 1.546, H20 1.088, H21 1.089
C9: C3 1.483, F10 1.341, F11 1.338, F12 1.342
F10: C9 1.341
F11: C9 1.338
F12: C9 1.342

Double bonds: O1=C2, C2=C3

SMILES: O=C=C(CC1CCC1)C(F)(F)F